**Conformers, computed (isolated molecules, atoms numbered as in the SMILES, hydrogens last, ±0.4 kJ/mol)**

O=C(N[C@H]1C[C@H]2CSCS[C@@H]2N1)N[C@H]1CCCCC[C@@H](F)O1

{"conformer": "1", "shape": "O1-C2-N3-C4 -10°; C2-N3-C4-C5 -174°; O1-C2-N13-C14 177°; C2-N13-C14-C15 178°; C5 on C6 equatorial; N12 on C11 equatorial; hydrogen bond N3-H···O22 2.13 Å", "delta_e_kj_per_mol": 0.0}
{"conformer": "2", "shape": "O1-C2-N3-C4 -1°; C2-N3-C4-C5 -60°; O1-C2-N13-C14 -24°; C2-N13-C14-C15 156°; C5 on C6 equatorial; N12 on C11 equatorial", "delta_e_kj_per_mol": 15.9}
{"conformer": "3", "shape": "O1-C2-N3-C4 179°; C2-N3-C4-C5 176°; O1-C2-N13-C14 -23°; C2-N13-C14-C15 157°; C5 on C6 equatorial; N12 on C11 equatorial; hydrogen bond N13-H···N12 2.26 Å", "delta_e_kj_per_mol": 20.5}
{"conformer": "4", "shape": "O1-C2-N3-C4 -10°; C2-N3-C4-C5 71°; O1-C2-N13-C14 -16°; C2-N13-C14-C15 168°", "delta_e_kj_per_mol": 24.5}
{"conformer": "5", "shape": "O1-C2-N3-C4 11°; C2-N3-C4-C5 77°; O1-C2-N13-C14 6°; C2-N13-C14-C15 78°; C5 on C6 equatorial; N12 on C11 equatorial", "delta_e_kj_per_mol": 26.3}

O=C(N[C@H]1C[C@H]2CSCS[C@@H]2N1)N[C@@H]1CCCCC[C@H](F)O1

{"conformer": "1", "shape": "O1-C2-N3-C4 8°; C2-N3-C4-C5 177°; O1-C2-N13-C14 163°; C2-N13-C14-C15 -165°; C5 on C6 equatorial; N12 on C11 equatorial; hydrogen bond N3-H···O22 2.15 Å", "delta_e_kj_per_mol": 0.0}
{"conformer": "2", "shape": "O1-C2-N3-C4 14°; C2-N3-C4-C5 174°; O1-C2-N13-C14 13°; C2-N13-C14-C15 -83°; C5 on C6 equatorial; N12 on C11 equatorial", "delta_e_kj_per_mol": 11.6}
{"conformer": "3", "shape": "O1-C2-N3-C4 11°; C2-N3-C4-C5 81°; O1-C2-N13-C14 13°; C2-N13-C14-C15 -82°; C5 on C6 equatorial; N12 on C11 equatorial", "delta_e_kj_per_mol": 19.3}
{"conformer": "4", "shape": "O1-C2-N3-C4 -11°; C2-N3-C4-C5 71°; O1-C2-N13-C14 -11°; C2-N13-C14-C15 -79°", "delta_e_kj_per_mol": 27.2}

C#C[C@H]1CCCC[C@H](C[C@@H]2SCCN2[C@H](O)[C@@H]2CCCSC2)C1

{"conformer": "1", "shape": "C7-C8-C9-C10 179°; C8-C9-C10-S11 -56°; C13-N14-C15-O16 51°; N14-C15-O16-H43 50°; N14-C15-C17-C18 -51°", "delta_e_kj_per_mol": 0.0}
{"conformer": "2", "shape": "C7-C8-C9-C10 174°; C8-C9-C10-S11 -141°; C13-N14-C15-O16 -98°; N14-C15-O16-H43 30°; N14-C15-C17-C18 -58°; C15 on C17 equatorial", "delta_e_kj_per_mol": 0.5}
{"conformer": "3", "shape": "C7-C8-C9-C10 74°; C8-C9-C10-S11 -178°; C13-N14-C15-O16 -71°; N14-C15-O16-H43 -44°; N14-C15-C17-C18 -178°", "delta_e_kj_per_mol": 3.3}
{"conformer": "4", "shape": "C7-C8-C9-C10 91°; C8-C9-C10-S11 -63°; C13-N14-C15-O16 160°; N14-C15-O16-H43 -37°; N14-C15-C17-C18 -174°; C15 on C17 equatorial", "delta_e_kj_per_mol": 5.4}
{"conformer": "5", "shape": "C7-C8-C9-C10 174°; C8-C9-C10-S11 -59°; C13-N14-C15-O16 35°; N14-C15-O16-H43 -79°; N14-C15-C17-C18 60°; C15 on C17 equatorial", "delta_e_kj_per_mol": 7.9}

C#C[C@H]1CCCC[C@@H](C[C@H]2SCCN2[C@H](O)[C@H]2CCCSC2)C1

{"conformer": "1", "shape": "C7-C8-C9-C10 -164°; C8-C9-C10-S11 69°; C13-N14-C15-O16 -79°; N14-C15-O16-H43 51°; N14-C15-C17-C18 175°; C15 on C17 equatorial", "delta_e_kj_per_mol": 0.0}
{"conformer": "2", "shape": "C7-C8-C9-C10 -166°; C8-C9-C10-S11 68°; C13-N14-C15-O16 -66°; N14-C15-O16-H43 -69°; N14-C15-C17-C18 174°; C15 on C17 equatorial", "delta_e_kj_per_mol": 3.5}
{"conformer": "3", "shape": "C7-C8-C9-C10 -125°; C8-C9-C10-S11 -60°; C13-N14-C15-O16 79°; N14-C15-O16-H43 40°; N14-C15-C17-C18 178°; C15 on C17 equatorial", "delta_e_kj_per_mol": 10.9}
{"conformer": "4", "shape": "C7-C8-C9-C10 -171°; C8-C9-C10-S11 53°; C13-N14-C15-O16 -86°; N14-C15-O16-H43 68°; N14-C15-C17-C18 -171°; C15 on C17 equatorial", "delta_e_kj_per_mol": 10.9}
{"conformer": "5", "shape": "C7-C8-C9-C10 -164°; C8-C9-C10-S11 70°; C13-N14-C15-O16 -180°; N14-C15-O16-H43 171°; N14-C15-C17-C18 -83°; C15 on C17 equatorial", "delta_e_kj_per_mol": 22.1}

O=C(O)/C=N/Cc1ccccc1

{"conformer": "1", "shape": "O1-C2-O3-H13 180°; O1-C2-C4-N5 179°; C4-N5-C6-C7 -118°; N5-C6-C7-C8 -76°; hydrogen bond O3-H···N5 2.04 Å", "delta_e_kj_per_mol": 0.0}
{"conformer": "2", "shape": "O1-C2-O3-H13 180°; O1-C2-C4-N5 179°; C4-N5-C6-C7 -118°; N5-C6-C7-C8 -84°; hydrogen bond O3-H···N5 2.04 Å", "delta_e_kj_per_mol": 0.0}
{"conformer": "3", "shape": "O1-C2-O3-H13 180°; O1-C2-C4-N5 179°; C4-N5-C6-C7 -121°; N5-C6-C7-C8 -67°; hydrogen bond O3-H···N5 2.04 Å", "delta_e_kj_per_mol": 0.1}
{"conformer": "4", "shape": "O1-C2-O3-H13 180°; O1-C2-C4-N5 180°; C4-N5-C6-C7 -120°; N5-C6-C7-C8 41°; hydrogen bond O3-H···N5 2.04 Å", "delta_e_kj_per_mol": 1.0}

O=C(O)/C=N\Cc1ccccc1

{"conformer": "1", "shape": "O1-C2-O3-H13 0°; O1-C2-C4-N5 16°; C4-N5-C6-C7 -101°; N5-C6-C7-C8 -67°", "delta_e_kj_per_mol": 0.0}
{"conformer": "2", "shape": "O1-C2-O3-H13 0°; O1-C2-C4-N5 -8°; C4-N5-C6-C7 -168°; N5-C6-C7-C8 -24°", "delta_e_kj_per_mol": 0.8}
{"conformer": "3", "shape": "O1-C2-O3-H13 -1°; O1-C2-C4-N5 -180°; C4-N5-C6-C7 -87°; N5-C6-C7-C8 -31°", "delta_e_kj_per_mol": 10.0}
{"conformer": "4", "shape": "O1-C2-O3-H13 -180°; O1-C2-C4-N5 -128°; C4-N5-C6-C7 -97°; N5-C6-C7-C8 -44°", "delta_e_kj_per_mol": 15.4}